A distorted molecule: computed positions (Å) and forces (kcal/mol/Å, ±0.2); atoms in the order of the SMILES, hydrogens last

C#C[C@H](O)CC(C)C

Energy above the relaxed shape: 214.9 kcal/mol

atom	x (Å)	y (Å)	z (Å)	Fx (kcal/mol/Å)	Fy (kcal/mol/Å)	Fz (kcal/mol/Å)
C1	1.440	1.857	-2.949	30.5	65.5	-12.9
C2	0.778	1.804	-1.895	-18.4	-37.4	-75.3
C3	-0.238	1.256	-0.994	631.1	129.1	137.9
O4	-0.130	2.012	0.133	-90.1	190.0	-16.5
C5	0.510	-0.038	-0.137	152.3	29.1	-136.5
C6	-0.303	-0.497	0.847	42.4	-23.1	208.1
C7	-1.517	-1.098	0.472	-73.6	112.5	84.3
C8	0.533	-1.619	1.608	9.8	-39.7	5.5
H9	2.109	2.487	-3.731	-44.1	-51.1	52.3
H10	-0.959	0.942	-1.090	-532.9	-208.8	-116.1
H11	-0.615	3.043	-0.387	47.8	-85.3	72.3
H12	0.761	-0.964	-0.854	-9.4	47.3	25.5
H13	1.704	0.321	0.368	-86.3	-15.1	-44.3
H14	-0.412	0.363	1.826	-5.3	-51.9	-71.3
H15	-1.979	-1.453	1.335	-18.9	-15.5	42.8
H16	-2.189	-0.311	0.222	-20.7	16.7	-16.2
H17	-1.698	-1.807	-0.132	5.8	-119.4	-119.3
H18	0.125	-2.095	2.517	-23.4	13.6	-8.6
H19	1.492	-1.330	2.051	3.8	12.0	-19.3
H20	0.703	-2.545	0.962	-0.3	31.5	7.6